**Deprotonation enthalpies, calculated (isolated molecules, 298.15 K, machine-learned potential, ±2 kJ/mol)**

C#CC1CCCC1N:

{"ion_formed": "[C-]#CC1CCCC1N", "atom": "C", "deprotonation_enthalpy_kj_per_mol": 1569.2}
{"ion_formed": "C#CC1CCCC1[NH-]", "atom": "N", "deprotonation_enthalpy_kj_per_mol": 1631.6}

CCOC(=N)COC(C)=O:

{"ion_formed": "[CH2-]C(=O)OCC(=N)OCC", "atom": "C", "deprotonation_enthalpy_kj_per_mol": 1523.2}

CC#CC(O)(C#N)CCC:

{"ion_formed": "CC#CC([O-])(C#N)CCC", "atom": "O", "deprotonation_enthalpy_kj_per_mol": 1473.4}

OCN1C=CNC=C1:

{"ion_formed": "OCN1C=C[N-]C=C1", "atom": "N", "deprotonation_enthalpy_kj_per_mol": 1495.8}
{"ion_formed": "[O-]CN1C=CNC=C1", "atom": "O", "deprotonation_enthalpy_kj_per_mol": 1531.5}

N#Cc1ccc2c(F)c[nH]c2c1:

{"ion_formed": "N#Cc1ccc2c(F)c[n-]c2c1", "atom": "N", "deprotonation_enthalpy_kj_per_mol": 1388.4}

C=CCNC(=O)C(CNC(C)=O)OC(C)=O:

{"ion_formed": "C=CCNC(=O)C(C[N-]C(C)=O)OC(C)=O", "atom": "N", "deprotonation_enthalpy_kj_per_mol": 1432.4}
{"ion_formed": "C=CC[N-]C(=O)C(CNC(C)=O)OC(C)=O", "atom": "N", "deprotonation_enthalpy_kj_per_mol": 1433.3}
{"ion_formed": "C=CCNC(=O)C(CNC(C)=O)OC([CH2-])=O", "atom": "C", "deprotonation_enthalpy_kj_per_mol": 1480.7}
{"ion_formed": "C=CCNC(=O)C(CNC([CH2-])=O)OC(C)=O", "atom": "C", "deprotonation_enthalpy_kj_per_mol": 1504.3}
{"ion_formed": "C=CCNC(=O)[C-](CNC(C)=O)OC(C)=O", "atom": "C", "deprotonation_enthalpy_kj_per_mol": 1506.8}

CS(=O)CCCCl:

{"ion_formed": "CS(=O)[CH-]CCCl", "atom": "C", "deprotonation_enthalpy_kj_per_mol": 1538.8}
{"ion_formed": "[CH2-]S(=O)CCCCl", "atom": "C", "deprotonation_enthalpy_kj_per_mol": 1545.7}

C=CCOC(=O)NCOC(C)=O:

{"ion_formed": "C=CCOC(=O)[N-]COC(C)=O", "atom": "N", "deprotonation_enthalpy_kj_per_mol": 1473.0}
{"ion_formed": "C=CCOC(=O)NCOC([CH2-])=O", "atom": "C", "deprotonation_enthalpy_kj_per_mol": 1516.9}

N#CCNc1cccc([N+](=O)[O-])c1:

{"ion_formed": "N#CC[N-]c1cccc([N+](=O)[O-])c1", "atom": "N", "deprotonation_enthalpy_kj_per_mol": 1414.0}
{"ion_formed": "N#C[CH-]Nc1cccc([N+](=O)[O-])c1", "atom": "C", "deprotonation_enthalpy_kj_per_mol": 1478.6}

CS(=O)(=O)c1ncccc1C=O:

{"ion_formed": "[CH2-]S(=O)(=O)c1ncccc1C=O", "atom": "C", "deprotonation_enthalpy_kj_per_mol": 1492.5}

CSc1c[nH]c(C(F)(F)F)n1:

{"ion_formed": "CSc1c[n-]c(C(F)(F)F)n1", "atom": "N", "deprotonation_enthalpy_kj_per_mol": 1376.7}